**Effects of one substituent, computed (gas phase, 298.15 K, from a machine-learned potential, ±2 kJ/mol)**

Bond dissociation enthalpy

substituent	molecule	product	bond dissociation enthalpy (kJ/mol)
bromo	CC(C#N)CBr	C[C](C#N)CBr + [H]	372
vinyl	C=CCC(C)C#N	C=CC[C](C)C#N + [H]	378
acetyl	CC(=O)CC(C)C#N	C[C](C#N)CC(C)=O + [H]	379
carbamoyl	CC(C#N)CC(N)=O	C[C](C#N)CC(N)=O + [H]	379
amino	CC(C#N)CN	C[C](C#N)CN + [H]	379
carboxy	CC(C#N)CC(=O)O	C[C](C#N)CC(=O)O + [H]	382
methoxycarbonyl	COC(=O)CC(C)C#N	COC(=O)C[C](C)C#N + [H]	383
acetamido	CC(=O)NCC(C)C#N	C[C](C#N)CNC(C)=O + [H]	385

substituent	molecule	product	bond dissociation enthalpy (kJ/mol)
fluoro	C=CC(F)OC(=O)CCN	C=CC([O])F + NCC[C]=O	403
phenoxy	C=CC(OC(=O)CCN)Oc1ccccc1	C=CC([O])Oc1ccccc1 + NCC[C]=O	413
hydroxy	C=CC(O)OC(=O)CCN	C=CC([O])O + NCC[C]=O	421
H	C=CCOC(=O)CCN	C=CC[O] + NCC[C]=O	421
4-methylphenyl	C=CC(OC(=O)CCN)c1ccc(C)cc1	C=CC([O])c1ccc(C)cc1 + NCC[C]=O	422
propynyl	C=CC(C#CC)OC(=O)CCN	C=CC([O])C#CC + NCC[C]=O	423
4-nitrophenyl	C=CC(OC(=O)CCN)c1ccc([N+](=O)[O-])cc1	C=CC([O])c1ccc([N+](=O)[O-])cc1 + NCC[C]=O	425

Deprotonation enthalpy

substituent	molecule	product	deprotonation enthalpy (kJ/mol)
nitro	N#CCC(O)C(=O)C[N+](=O)[O-]	N#CCC([O-])C(=O)C[N+](=O)[O-]	1432
difluoromethyl	N#CCC(O)C(=O)CC(F)F	N#CCC([O-])C(=O)CC(F)F	1441
4-chlorophenyl	N#CCC(O)C(=O)Cc1ccc(Cl)cc1	N#CCC([O-])C(=O)Cc1ccc(Cl)cc1	1445
methoxycarbonyl	COC(=O)CC(=O)C(O)CC#N	COC(=O)CC(=O)C([O-])CC#N	1451
4-methoxyphenyl	COc1ccc(CC(=O)C(O)CC#N)cc1	COc1ccc(CC(=O)C([O-])CC#N)cc1	1463
allyl	C=CCCC(=O)C(O)CC#N	C=CCCC(=O)C([O-])CC#N	1474
H	CC(=O)C(O)CC#N	CC(=O)C([O-])CC#N	1475